## Heats of reaction, computed (isolated molecules, 298.15 K, ±3 kJ/mol)

reaction: ΔH (kJ/mol)
C#CCOC(=O)NCS + ClCl (chlorine) = C#CC(Cl)OC(=O)NCS + Cl (hydrogen chloride): -112.6
C=CCNC(=O)OC + O (water) = COC(=O)NCC(C)O: -60.0